**Computed electron affinities of radicals (gas phase, 298.15 K, from a machine-learned potential, ±2 kJ/mol)**

| radical | anion | electron affinity (kJ/mol) |
| --- | --- | --- |
| CC(CC[NH])CCN | CC(CC[NH-])CCN | 105.6 |
| [O]c1nncs1 | [O-]c1nncs1 | 305.1 |
| [CH2]C(=O)COc1cnc2occ(Cl)c2c1S(N)(=O)=O | [CH2-]C(=O)COc1cnc2occ(Cl)c2c1S(N)(=O)=O | 304.6 |
| CC(=O)COc1cnc2occ(Cl)c2c1S([NH])(=O)=O | CC(=O)COc1cnc2occ(Cl)c2c1S([NH-])(=O)=O | 391.8 |
| C=COC(=O)[CH]c1ccc(C#N)cc1 | C=COC(=O)[CH-]c1ccc(C#N)cc1 | 276.5 |